A distorted molecule: calculated positions (Å) and forces (eV/Å, ±0.009); atoms in the order of the SMILES, hydrogens last

FC(F)(F)c1ccc(C/N=C\c2ccco2)cc1

Energy above the relaxed shape: 0.381 eV

28
positions, forces
F -4.827 1.247 -3.034 -0.005 0.000 -0.010
C -4.680 1.517 -1.728 0.022 0.013 0.013
F -5.658 0.860 -1.091 -0.015 -0.025 0.003
F -4.913 2.824 -1.572 0.002 0.000 -0.008
C -3.326 1.116 -1.228 0.141 0.041 0.030
C -3.062 -0.233 -1.002 4.605 4.455 0.925
C -1.807 -0.619 -0.564 0.075 0.068 0.010
C -0.801 0.326 -0.349 -0.007 -0.025 0.007
C 0.552 -0.146 0.123 -0.005 -0.018 0.010
N 1.428 0.953 0.463 0.012 0.005 -0.006
C 2.584 0.698 0.942 -0.006 0.017 0.008
C 3.211 -0.582 1.217 0.005 -0.012 -0.002
C 2.913 -1.909 1.053 -0.037 0.005 -0.010
C 4.027 -2.641 1.554 0.003 -0.034 -0.003
C 4.921 -1.716 1.986 0.013 0.014 0.009
O 4.450 -0.466 1.791 0.000 -0.008 -0.006
C -1.076 1.668 -0.580 0.035 0.012 0.011
C -2.335 2.065 -1.020 -0.059 0.015 -0.016
H -3.746 -0.881 -1.138 -4.791 -4.567 -0.957
H -1.605 -1.668 -0.380 -0.013 0.020 -0.006
H 0.414 -0.806 0.987 0.005 0.008 -0.004
H 1.008 -0.755 -0.666 0.005 0.005 -0.001
H 3.212 1.549 1.194 0.000 0.000 -0.001
H 2.017 -2.319 0.626 0.016 0.005 0.007
H 4.146 -3.710 1.588 -0.002 0.014 -0.001
H 5.893 -1.788 2.436 0.005 -0.001 0.001
H -0.300 2.398 -0.403 -0.016 -0.009 -0.005
H -2.546 3.110 -1.191 0.009 0.001 0.002